**Calculated geometry (gas phase, Å, at the energy minimum)**

33
C10H19N3S
C 2.161 -1.418 2.609
H -2.543 -0.800 -1.203
H 0.572 1.619 2.105
H 1.930 0.366 3.791
H -1.771 2.760 -1.910
H -0.178 0.078 2.496
H 0.937 -1.658 -0.626
H 2.831 0.600 2.302
C 2.152 -1.881 1.154
H 2.159 -2.969 1.113
C 0.906 -1.376 0.428
C -0.531 1.271 -1.047
H -3.588 0.076 -3.589
H -2.117 1.663 -3.966
C -1.800 0.980 -3.178
H -0.815 0.595 -3.444
C 0.697 0.538 2.029
N -2.762 -0.142 -3.049
H 4.525 -1.961 0.973
S 3.623 -1.317 0.224
H -2.998 1.120 -0.067
C 1.970 0.088 2.737
H 1.339 -1.929 3.121
C -1.771 1.674 -1.795
N -0.556 0.486 -0.053
H 0.417 1.665 -1.437
H -3.906 1.747 -1.463
H 1.545 0.650 0.057
H 0.032 -1.862 0.870
C 0.715 0.133 0.559
C -3.050 1.146 -1.152
H 3.085 -1.734 3.094
N -3.207 -0.206 -1.684

Structure: S[C@H]1CCC[C@H](/N=C/C2CNNC2)C1